**Calculated enthalpies of isomers (isolated molecules, 298.15 K, ±1 kJ/mol)**

C15H19F2N:

isomer: enthalpy above the lowest of these (kJ/mol)
FC(F)[C@H]1C[C@@H]1CCC[C@H]1CNc2ccccc21: 0.0
FC(F)[C@H]1C[C@@H]1CCC[C@@H]1CNc2ccccc21: 1.8
FC(F)[C@H]1C[C@H]1CCC[C@@H]1CNc2ccccc21: 4.3
FC(F)[C@H]1C[C@H]1CCC[C@H]1CNc2ccccc21: 7.7

C6H12O3S:

CS(=O)(=O)[C@H]1C[C@@H]1CCO: 0.0
CS(=O)(=O)[C@H]1C[C@H]1CCO: 12.7